Calculated reaction enthalpies from bond strengths (gas phase, 298.15 K, bond dissociation enthalpies in kcal/mol, ±0.5 kcal/mol)

CCc1cc(C#N)no1 + Br (hydrogen bromide) -> CCc1cc(Br)no1 + C#N (hydrogen cyanide); broken C-C in CCc1cc(C#N)no1 133.0, Br-H in Br (hydrogen bromide) 87.2; formed C-Br in CCc1cc(Br)no1 82.9, C-H in C#N (hydrogen cyanide) 126.3; ΔH 220.2 - 209.2 = 11.0 kcal/mol